# Conformers (computed, isolated molecules, atoms numbered as in the SMILES, hydrogens last, machine-learned potential, ±0.4 kJ/mol)

## C=C(CF)CO/C=C/OC(F)(F)F

conformer  shape                                                                                         relative energy (kJ/mol)
1          C1-C2-C3-F4 117°; C1-C2-C5-O6 -14°; C2-C5-O6-C7 -77°; C5-O6-C7-C8 3°; C7-C8-O9-C10 -119°      0.00
2          C1-C2-C3-F4 -122°; C1-C2-C5-O6 -122°; C2-C5-O6-C7 -178°; C5-O6-C7-C8 -1°; C7-C8-O9-C10 -180°  2.09
3          C1-C2-C3-F4 -124°; C1-C2-C5-O6 -123°; C2-C5-O6-C7 67°; C5-O6-C7-C8 -158°; C7-C8-O9-C10 -122°  2.77
4          C1-C2-C3-F4 4°; C1-C2-C5-O6 126°; C2-C5-O6-C7 -67°; C5-O6-C7-C8 157°; C7-C8-O9-C10 128°       4.04
5          C1-C2-C3-F4 0°; C1-C2-C5-O6 0°; C2-C5-O6-C7 180°; C5-O6-C7-C8 0°; C7-C8-O9-C10 180°           8.38

## C=C(CF)CO/C=C\OC(F)(F)F

conformer  shape                                                                                           relative energy (kJ/mol)
1          C1-C2-C3-F4 1°; C1-C2-C5-O6 126°; C2-C5-O6-C7 -68°; C5-O6-C7-C8 156°; C7-C8-O9-C10 -169°        0.00
2          C1-C2-C3-F4 1°; C1-C2-C5-O6 126°; C2-C5-O6-C7 -68°; C5-O6-C7-C8 165°; C7-C8-O9-C10 161°         0.00
3          C1-C2-C3-F4 -127°; C1-C2-C5-O6 -12°; C2-C5-O6-C7 -76°; C5-O6-C7-C8 1°; C7-C8-O9-C10 144°        0.28
4          C1-C2-C3-F4 -123°; C1-C2-C5-O6 -123°; C2-C5-O6-C7 -165°; C5-O6-C7-C8 -167°; C7-C8-O9-C10 -174°  1.86

## C=C(C)/C=N/OC(=O)Cc1cccs1

conformer  shape                                                                                          relative energy (kJ/mol)
1          C1-C2-C4-N5 -179°; C4-N5-O6-C7 -173°; N5-O6-C7-O8 -178°; O6-C7-C9-C10 72°; C7-C9-C10-C11 38°   0.00
2          C1-C2-C4-N5 179°; C4-N5-O6-C7 177°; N5-O6-C7-O8 4°; O6-C7-C9-C10 80°; C7-C9-C10-C11 96°        1.76
3          C1-C2-C4-N5 -180°; C4-N5-O6-C7 -179°; N5-O6-C7-O8 -3°; O6-C7-C9-C10 -81°; C7-C9-C10-C11 -77°   2.08
4          C1-C2-C4-N5 178°; C4-N5-O6-C7 -178°; N5-O6-C7-O8 -179°; O6-C7-C9-C10 78°; C7-C9-C10-C11 -121°  2.63
5          C1-C2-C4-N5 180°; C4-N5-O6-C7 169°; N5-O6-C7-O8 -2°; O6-C7-C9-C10 55°; C7-C9-C10-C11 -111°     3.46

## C=C(C)/C=N\OC(=O)Cc1cccs1

conformer  shape                                                                                         relative energy (kJ/mol)
1          C1-C2-C4-N5 179°; C4-N5-O6-C7 167°; N5-O6-C7-O8 -5°; O6-C7-C9-C10 42°; C7-C9-C10-C11 -116°    0.00
2          C1-C2-C4-N5 178°; C4-N5-O6-C7 160°; N5-O6-C7-O8 -5°; O6-C7-C9-C10 59°; C7-C9-C10-C11 52°      1.24
3          C1-C2-C4-N5 -176°; C4-N5-O6-C7 -174°; N5-O6-C7-O8 -176°; O6-C7-C9-C10 78°; C7-C9-C10-C11 65°  2.18
4          C1-C2-C4-N5 -177°; C4-N5-O6-C7 -171°; N5-O6-C7-O8 -176°; O6-C7-C9-C10 77°; C7-C9-C10-C11 62°  2.20

## OCC/C=C/CBr

conformer  shape                                                                      relative energy (kJ/mol)
1          H8-O1-C2-C3 55°; O1-C2-C3-C4 -65°; C2-C3-C4-C5 103°; C4-C5-C6-Br7 111°     0.00
2          H8-O1-C2-C3 52°; O1-C2-C3-C4 -64°; C2-C3-C4-C5 110°; C4-C5-C6-Br7 -111°    2.08
3          H8-O1-C2-C3 175°; O1-C2-C3-C4 -64°; C2-C3-C4-C5 -123°; C4-C5-C6-Br7 -115°  4.62
4          H8-O1-C2-C3 178°; O1-C2-C3-C4 -62°; C2-C3-C4-C5 -118°; C4-C5-C6-Br7 116°   5.25
5          H8-O1-C2-C3 178°; O1-C2-C3-C4 177°; C2-C3-C4-C5 116°; C4-C5-C6-Br7 114°    6.03

16
OCC/C=C/CBr conformer 1, 0.00 kJ/mol
O -0.64 -0.78 -2.10
C 0.76 -0.64 -1.92
C 1.17 -0.84 -0.46
C 0.58 0.22 0.40
C -0.48 0.04 1.19
C -1.10 1.13 1.98
Br -2.87 1.56 1.24
H -1.08 -0.19 -1.50
H 1.22 -1.39 -2.55
H 1.10 0.34 -2.27
H 2.26 -0.82 -0.40
H 0.83 -1.83 -0.14
H 1.01 1.22 0.32
H -0.94 -0.94 1.27
H -1.29 0.86 3.01
H -0.53 2.06 1.93

16
OCC/C=C/CBr conformer 2, 2.08 kJ/mol
O 2.13 0.56 1.16
C 0.94 1.07 1.73
C -0.27 0.19 1.42
C -0.56 0.19 -0.05
C -0.37 -0.86 -0.86
C -0.64 -0.82 -2.31
Br -2.18 -1.94 -2.75
H 1.96 0.41 0.22
H 1.11 1.09 2.81
H 0.75 2.09 1.40
H -1.13 0.58 1.97
H -0.07 -0.82 1.76
H -0.92 1.12 -0.48
H -0.02 -1.80 -0.45
H -0.89 0.18 -2.66
H 0.17 -1.23 -2.91

16
OCC/C=C/CBr conformer 3, 4.62 kJ/mol
O 0.25 2.63 0.39
C -0.56 1.72 1.13
C 0.22 0.42 1.25
C 0.47 -0.21 -0.08
C 0.08 -1.45 -0.40
C 0.34 -2.06 -1.72
Br -1.35 -2.41 -2.66
H -0.26 3.43 0.23
H -0.78 2.11 2.12
H -1.51 1.53 0.61
H -0.33 -0.27 1.90
H 1.17 0.65 1.74
H 0.97 0.39 -0.82
H -0.44 -2.07 0.33
H 0.91 -1.40 -2.37
H 0.82 -3.03 -1.67

16
OCC/C=C/CBr conformer 4, 5.25 kJ/mol
O -0.23 2.34 -1.27
C -1.10 1.22 -1.39
C -1.19 0.57 -0.03
C 0.13 0.06 0.45
C 0.39 -1.23 0.70
C 1.72 -1.71 1.13
Br 1.63 -2.48 2.94
H -0.13 2.75 -2.14
H -2.09 1.54 -1.72
H -0.70 0.51 -2.12
H -1.91 -0.25 -0.08
H -1.58 1.31 0.67
H 0.92 0.79 0.57
H -0.39 -1.98 0.59
H 2.45 -0.91 1.19
H 2.10 -2.52 0.52

## OCC/C=C\CBr

conformer  shape                                                                    relative energy (kJ/mol)
1          H8-O1-C2-C3 -61°; O1-C2-C3-C4 68°; C2-C3-C4-C5 -96°; C4-C5-C6-Br7 115°   0.00
2          H8-O1-C2-C3 60°; O1-C2-C3-C4 -63°; C2-C3-C4-C5 99°; C4-C5-C6-Br7 105°    1.78
3          H8-O1-C2-C3 175°; O1-C2-C3-C4 -69°; C2-C3-C4-C5 94°; C4-C5-C6-Br7 109°   5.68
4          H8-O1-C2-C3 178°; O1-C2-C3-C4 -64°; C2-C3-C4-C5 -123°; C4-C5-C6-Br7 98°  6.95
5          H8-O1-C2-C3 -177°; O1-C2-C3-C4 62°; C2-C3-C4-C5 118°; C4-C5-C6-Br7 109°  8.49

16
OCC/C=C\CBr conformer 1, 0.00 kJ/mol
O 0.27 1.95 -0.49
C 0.56 1.03 -1.52
C 0.77 -0.38 -1.00
C -0.50 -0.97 -0.46
C -0.91 -0.98 0.81
C -0.15 -0.45 1.97
Br -1.13 1.07 2.74
H -0.54 1.68 -0.05
H 1.48 1.39 -1.99
H -0.23 1.03 -2.28
H 1.55 -0.35 -0.24
H 1.14 -1.01 -1.81
H -1.17 -1.38 -1.21
H -1.88 -1.41 1.04
H -0.08 -1.16 2.78
H 0.82 -0.06 1.71

16
OCC/C=C\CBr conformer 2, 1.78 kJ/mol
O -0.10 2.10 -0.11
C 0.76 1.49 -1.05
C 0.55 -0.02 -1.12
C 0.87 -0.67 0.19
C -0.01 -1.03 1.13
C -1.48 -0.88 1.03
Br -2.32 -2.62 0.67
H 0.10 1.72 0.75
H 1.81 1.71 -0.82
H 0.53 1.94 -2.01
H 1.20 -0.43 -1.89
H -0.48 -0.22 -1.41
H 1.92 -0.82 0.41
H 0.36 -1.50 2.04
H -1.93 -0.55 1.96
H -1.79 -0.23 0.22

16
OCC/C=C\CBr conformer 3, 5.68 kJ/mol
O 0.94 -1.30 1.06
C 1.18 -1.42 -0.34
C 0.72 -0.12 -0.99
C -0.76 0.06 -0.95
C -1.46 0.72 -0.03
C -0.86 1.39 1.16
Br -0.95 3.34 0.95
H 1.14 -2.14 1.47
H 2.24 -1.57 -0.53
H 0.62 -2.26 -0.76
H 1.23 0.71 -0.50
H 1.06 -0.13 -2.03
H -1.32 -0.41 -1.75
H -2.53 0.80 -0.12
H 0.18 1.15 1.32
H -1.43 1.19 2.06

16
OCC/C=C\CBr conformer 4, 6.95 kJ/mol
O 0.52 0.16 2.70
C 1.00 0.70 1.48
C -0.19 0.80 0.53
C -0.74 -0.55 0.21
C -0.88 -1.09 -1.01
C -0.56 -0.40 -2.29
Br 1.22 -0.93 -2.94
H 1.26 0.06 3.30
H 1.42 1.70 1.64
H 1.77 0.07 1.04
H -0.95 1.41 1.02
H 0.14 1.33 -0.37
H -1.02 -1.15 1.06
H -1.24 -2.10 -1.10
H -0.51 0.68 -2.20
H -1.23 -0.68 -3.09